# Bonds broken and formed (computed, gas phase, 298.15 K, bond dissociation enthalpies in kcal/mol, ±0.5 kcal/mol)

CC(C)(C)CN=C=N + OO (hydrogen peroxide) -> N=C=NCO + CC(C)(C)O (tert-butanol); broken C-C in CC(C)(C)CN=C=N 81.1, O-O in OO (hydrogen peroxide) 50.1; formed C-O in N=C=NCO 89.6, C-O in CC(C)(C)O (tert-butanol) 96.1; ΔH 131.2 - 185.7 = -54.5 kcal/mol

N=C=NCC(F)F + CCl (chloromethane) -> C (methane) + N=C=NCC(F)(F)Cl; broken H-C in N=C=NCC(F)F 102.5, C-Cl in CCl (chloromethane) 83.6; formed H-C in C (methane) 104.7, C-Cl in N=C=NCC(F)(F)Cl 86.1; ΔH 186.1 - 190.8 = -4.7 kcal/mol

N=C=NCC1CO1 + CCl (chloromethane) -> CCN=C=N + ClC1CO1 (chlorooxirane); broken C-C in N=C=NCC1CO1 89.4, C-Cl in CCl (chloromethane) 83.6; formed C-C in CCN=C=N 83.1, C-Cl in ClC1CO1 (chlorooxirane) 89.2; ΔH 173.0 - 172.3 = 0.7 kcal/mol